**Conformers of O=C(C[SiH3])NO (calculated, gas phase, atoms numbered as in the SMILES, hydrogens last, ±0.1 kcal/mol)**

| conformer | shape | relative energy (kcal/mol) |
| --- | --- | --- |
| 1 | O1-C2-C3-Si4 -61°; O1-C2-N5-O6 -11°; C2-N5-O6-H13 4°; hydrogen bond O6-H···O1 1.94 Å | 0.00 |
| 2 | O1-C2-C3-Si4 67°; O1-C2-N5-O6 -12°; C2-N5-O6-H13 6°; hydrogen bond O6-H···O1 1.94 Å | 0.14 |
| 3 | O1-C2-C3-Si4 104°; O1-C2-N5-O6 157°; C2-N5-O6-H13 116° | 1.39 |
| 4 | O1-C2-C3-Si4 -84°; O1-C2-N5-O6 157°; C2-N5-O6-H13 122° | 2.08 |
| 5 | O1-C2-C3-Si4 -10°; O1-C2-N5-O6 -156°; C2-N5-O6-H13 -120° | 2.64 |